Computed reaction energies (gas phase, 298.15 K, from a machine-learned potential, ±0.04 eV)

{"reaction": "ON=Cc1ccc(Cl)c(OC(F)(F)F)c1 + hydrogen chloride, Cl = ON=Cc1cccc(OC(F)(F)F)c1 + chlorine, ClCl", "delta_h_ev": 1.164}
{"reaction": "O=[N+]([O-])c1cc(C=NO)cc(OC(F)(F)F)c1 + water, O = ON=Cc1cccc(OC(F)(F)F)c1 + nitric acid, O[N+](=O)[O-]", "delta_h_ev": 1.226}
{"reaction": "O=[N+]([O-])c1ccc(C=NO)cc1OC(F)(F)F + water, O = ON=Cc1cccc(OC(F)(F)F)c1 + nitric acid, O[N+](=O)[O-]", "delta_h_ev": 0.978}
{"reaction": "C=NO + Cc1cccc(OC(F)(F)F)c1 = ON=Cc1cccc(OC(F)(F)F)c1 + methane, C", "delta_h_ev": -0.347}